# Calculated geometry (gas phase, Å, at the energy minimum)

## C#Cc1c(Cl)cc([C@H](O)Cl)c(N)c1/C=N/c1cocn1, C13H9Cl2N3O2

29
C#Cc1c(Cl)cc([C@H](O)Cl)c(N)c1/C=N/c1cocn1
C -0.855 3.763 -1.087
C -0.109 2.902 -0.689
C 0.781 1.891 -0.216
C 2.102 2.221 0.079
Cl 2.671 3.835 -0.117
C 2.990 1.247 0.518
C 2.573 -0.060 0.681
C 3.589 -1.107 1.032
O 3.636 -2.163 0.158
Cl 3.270 -1.688 2.753
C 1.235 -0.421 0.432
N 0.866 -1.750 0.598
C 0.334 0.556 -0.035
C -1.070 0.280 -0.316
N -1.597 -0.891 -0.224
C -2.952 -1.002 -0.502
C -3.681 -2.144 -0.455
O -4.968 -1.835 -0.788
C -4.937 -0.504 -1.020
N -3.786 0.052 -0.871
H -1.509 4.522 -1.438
H 4.018 1.518 0.711
H 4.584 -0.682 1.096
H 2.725 -2.406 -0.065
H -0.126 -1.899 0.452
H 1.219 -2.158 1.453
H -1.678 1.133 -0.611
H -3.459 -3.167 -0.225
H -5.865 -0.041 -1.303

Rotational constants (GHz): 0.348, 0.178, 0.123

## C#Cc1c(Cl)cc([C@H](O)Cl)c(N)c1/C=N\c1cocn1, C13H9Cl2N3O2

29
C#Cc1c(Cl)cc([C@H](O)Cl)c(N)c1/C=N\c1cocn1
C -1.313 -4.206 -0.348
C -0.598 -3.273 -0.074
C 0.233 -2.151 0.217
C 1.179 -2.198 1.242
Cl 1.374 -3.627 2.185
C 1.958 -1.087 1.528
C 1.823 0.074 0.784
C 2.599 1.294 1.184
O 1.831 2.413 1.373
Cl 3.903 1.598 -0.088
C 0.908 0.132 -0.278
N 0.820 1.328 -1.011
C 0.085 -0.968 -0.531
C -0.894 -0.961 -1.641
N -1.833 -0.124 -1.885
C -2.178 0.875 -0.984
C -2.861 2.002 -1.307
O -3.042 2.727 -0.168
C -2.472 1.971 0.798
N -1.943 0.871 0.391
H -1.940 -5.032 -0.576
H 2.664 -1.130 2.345
H 3.171 1.119 2.088
H 1.179 2.446 0.655
H 0.177 1.281 -1.787
H 1.730 1.641 -1.327
H -0.787 -1.767 -2.363
H -3.257 2.399 -2.222
H -2.518 2.353 1.802

Rotational constants (GHz): 0.310, 0.265, 0.170